**Bond lengths and angles (calculated, isolated molecules, atoms numbered as in the SMILES, hydrogens last)**

C=Cc1c(CC)cnc2c1S[C@@H](F)C2

| bond | length (Å) |
| --- | --- |
| C1=C2 | 1.334 |
| C2-C3 | 1.476 |
| C3:C4 | 1.407 |
| C4-C5 | 1.506 |
| C5-C6 | 1.528 |
| C4:C7 | 1.394 |
| C7:N8 | 1.340 |
| N8:C9 | 1.323 |
| C9:C10 | 1.395 |
| C10-S11 | 1.757 |
| S11-C12 | 1.812 |
| C12-F13 | 1.385 |
| C12-C14 | 1.519 |
| C10:C3 | 1.391 |
| C14-C9 | 1.500 |

| angle | value (degrees) |
| --- | --- |
| C1-C2-C3 | 125.2 |
| C2-C3-C4 | 124.8 |
| C2-C3-C10 | 118.8 |
| C4-C3-C10 | 116.3 |
| C3-C4-C5 | 123.0 |
| C3-C4-C7 | 118.0 |
| C5-C4-C7 | 118.8 |
| C4-C5-C6 | 111.8 |
| C4-C7-N8 | 125.4 |
| C7-N8-C9 | 116.1 |
| N8-C9-C10 | 123.3 |
| N8-C9-C14 | 123.2 |
| C10-C9-C14 | 113.5 |
| C9-C10-S11 | 113.0 |

C=Cc1c(CC)nnc(C(C)=O)c1O

| bond | length (Å) |
| --- | --- |
| C1=C2 | 1.340 |
| C2-C3 | 1.464 |
| C3:C4 | 1.410 |
| C4-C5 | 1.509 |
| C5-C6 | 1.520 |
| C4:N7 | 1.340 |
| N7:N8 | 1.319 |
| N8:C9 | 1.331 |
| C9-C10 | 1.482 |
| C10-C11 | 1.496 |
| C10=O12 | 1.228 |
| C9:C13 | 1.409 |
| C13-O14 | 1.332 |
| C13:C3 | 1.397 |

| angle | value (degrees) |
| --- | --- |
| C1-C2-C3 | 127.9 |
| C2-C3-C4 | 120.3 |
| C2-C3-C13 | 124.2 |
| C4-C3-C13 | 115.4 |
| C3-C4-C5 | 121.0 |
| C3-C4-N7 | 124.0 |
| C5-C4-N7 | 115.0 |
| C4-C5-C6 | 114.6 |
| C4-N7-N8 | 119.8 |
| N7-N8-C9 | 120.1 |
| N8-C9-C10 | 115.8 |
| N8-C9-C13 | 123.0 |
| C10-C9-C13 | 121.2 |
| C9-C10-C11 | 118.6 |

C=Cc1c(CCC(C)(C)C)cc([N+](=O)[O-])c(S)c1Cl

| bond | length (Å) |
| --- | --- |
| C1=C2 | 1.334 |
| C2-C3 | 1.476 |
| C3:C4 | 1.406 |
| C4-C5 | 1.506 |
| C5-C6 | 1.531 |
| C6-C7 | 1.535 |
| C7-C8 | 1.528 |
| C7-C9 | 1.528 |
| C7-C10 | 1.527 |
| C4:C11 | 1.388 |
| C11:C12 | 1.385 |
| C12-N13 | 1.467 |
| N13=O14 | 1.227 |
| N13-O15 | 1.220 |
| C12:C16 | 1.401 |
| C16-S17 | 1.754 |
| C16:C18 | 1.403 |
| C18-Cl19 | 1.730 |
| C18:C3 | 1.402 |

| angle | value (degrees) |
| --- | --- |
| C1-C2-C3 | 125.5 |
| C2-C3-C4 | 123.2 |
| C2-C3-C18 | 118.3 |
| C4-C3-C18 | 118.5 |
| C3-C4-C5 | 124.1 |
| C3-C4-C11 | 118.2 |
| C5-C4-C11 | 117.7 |
| C4-C5-C6 | 111.6 |
| C5-C6-C7 | 115.9 |
| C6-C7-C8 | 110.9 |
| C6-C7-C9 | 107.7 |
| C6-C7-C10 | 110.8 |
| C8-C7-C9 | 108.9 |
| C8-C7-C10 | 109.6 |

C=Cc1c(CNC)cccc1/C(=C/[C@@]1(Cl)C[C@@H]2CO[C@@H]2C1)NC

| bond | length (Å) |
| --- | --- |
| C1=C2 | 1.337 |
| C2-C3 | 1.475 |
| C3:C4 | 1.408 |
| C4-C5 | 1.504 |
| C5-N6 | 1.461 |
| N6-C7 | 1.454 |
| C4:C8 | 1.396 |
| C8:C9 | 1.386 |
| C9:C10 | 1.389 |
| C10:C11 | 1.392 |
| C11-C12 | 1.489 |
| C12=C13 | 1.350 |
| C13-C14 | 1.494 |
| C14-Cl15 | 1.844 |
| C14-C16 | 1.545 |
| C16-C17 | 1.525 |
| C17-C18 | 1.534 |
| C18-O19 | 1.444 |
| O19-C20 | 1.441 |
| C20-C21 | 1.516 |
| C12-N22 | 1.384 |
| N22-C23 | 1.456 |
| C11:C3 | 1.410 |
| C21-C14 | 1.534 |
| C20-C17 | 1.544 |

| angle | value (degrees) |
| --- | --- |
| C1-C2-C3 | 126.4 |
| C2-C3-C4 | 123.6 |
| C2-C3-C11 | 117.7 |
| C4-C3-C11 | 118.6 |
| C3-C4-C5 | 123.3 |
| C3-C4-C8 | 119.5 |
| C5-C4-C8 | 117.2 |
| C4-C5-N6 | 111.1 |
| C5-N6-C7 | 111.7 |
| C4-C8-C9 | 121.6 |
| C8-C9-C10 | 119.2 |
| C9-C10-C11 | 120.4 |
| C10-C11-C12 | 118.4 |
| C10-C11-C3 | 120.8 |

C=Cc1c(CNC)cccc1/C(=C/[C@@]1(Cl)C[C@H]2CO[C@@H]2C1)NC

| bond | length (Å) |
| --- | --- |
| C1=C2 | 1.337 |
| C2-C3 | 1.476 |
| C3:C4 | 1.408 |
| C4-C5 | 1.508 |
| C5-N6 | 1.464 |
| N6-C7 | 1.455 |
| C4:C8 | 1.396 |
| C8:C9 | 1.387 |
| C9:C10 | 1.389 |
| C10:C11 | 1.390 |
| C11-C12 | 1.489 |
| C12=C13 | 1.353 |
| C13-C14 | 1.489 |
| C14-Cl15 | 1.850 |
| C14-C16 | 1.598 |
| C16-C17 | 1.511 |
| C17-C18 | 1.540 |
| C18-O19 | 1.469 |
| O19-C20 | 1.455 |
| C20-C21 | 1.508 |
| C12-N22 | 1.373 |
| N22-C23 | 1.450 |
| C11:C3 | 1.410 |
| C21-C14 | 1.580 |
| C20-C17 | 1.493 |

| angle | value (degrees) |
| --- | --- |
| C1-C2-C3 | 126.9 |
| C2-C3-C4 | 124.1 |
| C2-C3-C11 | 117.2 |
| C4-C3-C11 | 118.6 |
| C3-C4-C5 | 123.0 |
| C3-C4-C8 | 119.1 |
| C5-C4-C8 | 117.8 |
| C4-C5-N6 | 112.6 |
| C5-N6-C7 | 113.1 |
| C4-C8-C9 | 121.9 |
| C8-C9-C10 | 119.2 |
| C9-C10-C11 | 120.1 |
| C10-C11-C12 | 119.0 |
| C10-C11-C3 | 121.1 |

C=Cc1c(CNC)cccc1/C(=C/[C@@]1(Cl)C[C@H]2CO[C@H]2C1)NC

| bond | length (Å) |
| --- | --- |
| C1=C2 | 1.337 |
| C2-C3 | 1.477 |
| C3:C4 | 1.409 |
| C4-C5 | 1.516 |
| C5-N6 | 1.459 |
| N6-C7 | 1.456 |
| C4:C8 | 1.392 |
| C8:C9 | 1.388 |
| C9:C10 | 1.387 |
| C10:C11 | 1.395 |
| C11-C12 | 1.490 |
| C12=C13 | 1.354 |
| C13-C14 | 1.483 |
| C14-Cl15 | 1.872 |
| C14-C16 | 1.535 |
| C16-C17 | 1.528 |
| C17-C18 | 1.531 |
| C18-O19 | 1.444 |
| O19-C20 | 1.451 |
| C20-C21 | 1.525 |
| C12-N22 | 1.373 |
| N22-C23 | 1.447 |
| C11:C3 | 1.408 |
| C21-C14 | 1.529 |
| C20-C17 | 1.542 |

| angle | value (degrees) |
| --- | --- |
| C1-C2-C3 | 126.9 |
| C2-C3-C4 | 118.4 |
| C2-C3-C11 | 122.7 |
| C4-C3-C11 | 118.9 |
| C3-C4-C5 | 121.1 |
| C3-C4-C8 | 119.8 |
| C5-C4-C8 | 119.0 |
| C4-C5-N6 | 115.5 |
| C5-N6-C7 | 112.9 |
| C4-C8-C9 | 121.2 |
| C8-C9-C10 | 119.3 |
| C9-C10-C11 | 120.9 |
| C10-C11-C12 | 117.1 |
| C10-C11-C3 | 120.0 |